Computed reaction thermochemistry (isolated molecules, 298.15 K, ±0.6 kcal/mol)

reaction,ΔH (kcal/mol)
C#CCCOC(=S)CC(C)C + hydrogen ([H][H]) = C=CCCOC(=S)CC(C)C,-40.7
C#CCCOC(=S)CS(C)=O + methane (C) = ethylacetylene (C#CCC) + COC(=S)CS(C)=O,4.8
C#CCCOC(=S)Cc1ccc(OC)cc1 + chlorine (ClCl) = C#CCC(Cl)OC(=S)Cc1ccc(OC)cc1 + hydrogen chloride (Cl),-29.9
C#CCCOC(C)=S + hydrogen ([H][H]) = C=CCCOC(C)=S,-40.5
C#CCOC(=S)CCC + chlorine (ClCl) = C#CC(Cl)OC(=S)CCC + hydrogen chloride (Cl),-26.2
C#CCOC(=S)CCCl = C#CCOC(=S)C=C + hydrogen chloride (Cl),12.7
C#CCOC(=S)CCF + chlorine (ClCl) = C#CC(Cl)OC(=S)CCF + hydrogen chloride (Cl),-26.0
C=C(C)CC(=S)OCc1ccco1 + bromine (BrBr) = CC(Br)(CBr)CC(=S)OCc1ccco1,-28.4
C=C(C)COC(=S)CCCO + hydrogen ([H][H]) = CC(C)COC(=S)CCCO,-29.6
C=C(C)COC(=S)CNC(C)=O + water (O) = CC(=O)NCC(=S)OCC(C)(C)O,-12.9
C=C(C)COC(=S)Cc1ccco1 + nitric acid (O[N+](=O)[O-]) = C=C(C)COC(=S)Cc1cc([N+](=O)[O-])co1 + water (O),-27.0
C=CCC(=S)OC + chlorine (ClCl) = C=CCC(=S)OCCl + hydrogen chloride (Cl),-27.4